## Geometry (computed, gas phase, Å, at the energy minimum)

### NC(=O)OCC[C@@H]1C[C@H](C(=O)Nc2ccccc2)CCS1, C15H20N2O3S

Rotational constants (GHz): 0.700, 0.094, 0.093

41
NC(=O)OCC[C@@H]1C[C@H](C(=O)Nc2ccccc2)CCS1
H -1.48 -3.45 1.09
H 0.29 -0.25 -1.05
O -6.25 0.11 -2.67
H -0.78 0.16 1.79
H -1.95 1.35 -2.14
C -2.17 0.28 -2.11
C 5.93 0.08 0.03
H -1.54 -0.21 -2.86
O -4.42 0.81 -1.56
H 0.64 -2.27 0.61
C -1.82 -0.25 -0.73
C 5.55 1.34 2.03
H -3.82 0.45 -3.50
C 4.58 -0.20 -0.04
C -0.41 0.17 -0.32
H -2.21 -1.94 1.65
N -6.42 1.39 -0.80
S -1.98 -2.06 -0.73
H -2.54 0.14 -0.00
C 3.70 0.28 0.93
C 1.28 0.30 1.57
C -1.47 -2.36 0.97
H 3.51 1.43 2.73
H 2.13 -0.64 -0.01
H -0.34 1.26 -0.38
N 2.34 -0.06 0.78
C -0.05 -0.28 1.10
H -5.91 2.05 -0.23
H 0.19 -2.05 2.30
C -5.75 0.72 -1.77
H -7.39 1.57 -0.97
C -0.09 -1.80 1.27
H 4.19 -0.81 -0.86
C -3.62 0.07 -2.50
C 4.19 1.06 1.98
H 6.60 -0.30 -0.74
H -3.91 -0.98 -2.46
H 7.48 1.08 1.13
C 6.43 0.86 1.07
H 5.93 1.94 2.85
O 1.36 1.00 2.56

### C[C@@H](c1ccccc1)[C@@H]1SCCCC[C@H]2CCCCCS[C@@H]21, C20H30S2

Rotational constants (GHz): 0.399, 0.168, 0.136

52
C[C@@H](c1ccccc1)[C@@H]1SCCCC[C@H]2CCCCCS[C@@H]21
H 6.04 1.69 -2.73
H 0.53 -2.15 0.04
H -2.96 2.73 1.94
H 5.58 -0.16 -1.15
C 2.69 1.58 -0.76
H 4.36 3.48 -3.03
C 2.97 2.62 -1.65
C -3.81 -0.73 1.26
C 1.66 1.66 1.51
C 3.65 0.59 -0.59
C 1.39 1.56 0.01
C -2.17 1.99 2.06
H -0.67 -3.12 0.82
H -1.73 -3.68 -1.29
C 5.11 1.66 -2.18
C -0.70 -2.33 -2.59
H -4.71 0.84 2.43
C 0.57 0.30 -0.34
H -2.12 -1.77 2.15
H 2.23 3.40 -1.79
C -3.89 0.12 2.53
H -4.17 -0.54 3.36
C 4.17 2.67 -2.35
H -0.36 0.04 1.57
H -1.94 -1.00 -0.78
H 0.81 2.44 -0.29
H 1.37 -1.73 -2.18
C -2.63 0.86 2.96
H 0.74 -1.21 -3.73
C -0.52 -2.43 -0.01
H -2.88 -2.61 0.83
C -2.56 -1.62 1.16
H -4.69 -1.36 1.24
H 2.13 0.75 1.89
H 0.74 1.83 2.07
H -1.31 2.50 2.51
C 4.85 0.62 -1.29
C 0.47 -1.35 -2.69
S 0.16 0.35 -2.12
C -0.68 0.08 0.53
H -1.82 0.15 3.10
H -0.64 -3.02 -3.44
C -1.45 -1.21 0.17
H 2.33 2.49 1.71
H -3.87 -0.09 0.38
H -2.81 1.30 3.95
C -0.76 -3.19 -1.32
H -0.01 -3.98 -1.39
H 3.47 -0.23 0.10
S -1.76 1.55 0.34
H -1.62 -1.77 -2.72
H 1.25 -0.54 -0.22

### COC(=O)[C@@H]1Cc2ccccc2C[C@@H]1C(=O)Nc1ncon1, C15H15N3O4

Rotational constants (GHz): 0.431, 0.202, 0.169

37
COC(=O)[C@@H]1Cc2ccccc2C[C@@H]1C(=O)Nc1ncon1
C -1.16 -1.89 0.30
H 1.23 -3.25 2.27
N 0.20 2.68 1.75
H -2.54 -0.44 -0.46
C 0.84 0.20 -0.01
C -0.67 0.55 -0.06
C 1.85 0.54 -3.52
O -1.47 1.66 -2.04
C -0.94 1.73 -0.95
C 1.05 -0.88 1.04
N -0.56 3.00 -0.50
H 0.83 5.67 2.68
C 0.54 4.81 2.11
C 0.30 -3.17 1.73
H 2.05 -1.30 0.93
C -0.09 3.42 0.71
H -0.39 -5.11 2.31
O 0.63 3.62 2.70
H -0.75 3.74 -1.16
N 0.11 4.77 0.89
C 0.04 -2.00 1.01
H -2.52 -4.91 1.04
C 1.33 -0.23 -1.37
H 2.74 -0.07 -3.56
H -1.26 -0.86 -1.58
H -0.95 0.81 0.96
O 1.51 -1.36 -1.73
C -1.47 -0.66 -0.52
H 1.02 0.01 -3.99
O 1.52 0.85 -2.16
H 1.02 -0.40 2.02
C -1.80 -4.10 1.04
H 2.01 1.50 -4.00
H -2.99 -2.85 -0.23
C -2.07 -2.95 0.32
C -0.61 -4.22 1.75
H 1.40 1.09 0.27

### COC(=O)[C@@H]1Cc2ccccc2C[C@H]1C(=O)Nc1ncon1, C15H15N3O4

Rotational constants (GHz): 0.312, 0.236, 0.153

37
COC(=O)[C@@H]1Cc2ccccc2C[C@H]1C(=O)Nc1ncon1
C 0.62 0.60 2.36
H 0.77 0.68 -0.41
C -1.42 -3.52 -2.29
C -0.23 0.68 0.01
C 1.09 0.81 4.63
C -0.68 2.10 0.27
C -1.00 -1.46 -1.08
C -1.55 -2.15 -2.16
H -0.60 -5.31 -1.42
H -2.22 0.22 -0.63
H -1.23 -0.19 1.71
N 1.05 2.00 -2.30
H 0.70 0.42 5.56
O 0.30 0.21 3.59
H 1.43 -1.39 0.87
H -1.09 0.48 -1.95
C -0.71 -4.24 -1.33
H 2.14 0.55 4.51
H 0.98 1.90 4.59
N -0.32 3.11 -0.61
H 0.26 -2.11 1.96
C -0.29 -2.18 -0.11
C -0.22 -0.10 1.32
H -1.85 -4.03 -3.14
H 2.36 2.04 -3.98
C 1.77 2.54 -3.23
H 0.39 -4.12 0.50
H -2.10 -1.59 -2.91
C -1.20 0.03 -0.97
C 0.54 3.12 -1.68
C 0.36 -1.49 1.06
N 0.92 4.26 -2.20
C -0.16 -3.57 -0.25
H -0.66 4.02 -0.33
O 1.74 3.87 -3.26
O -1.40 2.39 1.20
O 1.51 1.38 2.11

### C[C@H]1C=C[C@@H](B(O)O)C=C1, C7H11BO2

Rotational constants (GHz): 2.263, 0.942, 0.899

21
C[C@H]1C=C[C@@H](B(O)O)C=C1
H -0.72 -1.32 2.15
H -0.01 2.58 0.36
H -3.71 1.51 -0.26
C 1.47 -1.01 -1.64
O -2.97 1.63 0.34
H 2.10 -0.48 -2.36
C 0.85 -1.19 0.78
C 1.65 -0.42 -0.23
H 2.71 -0.51 0.03
H -1.02 1.16 2.11
B -2.10 0.59 0.29
H 1.74 -2.07 -1.65
H 1.19 -2.20 1.00
C 1.28 1.04 -0.21
O -2.36 -0.46 -0.53
C -0.21 -0.70 1.43
H -1.68 -1.13 -0.47
C -0.77 0.67 1.17
H 0.43 -0.92 -1.96
H 1.93 1.71 -0.76
C 0.21 1.52 0.41